**Electron affinities of radicals, calculated (gas phase, 298.15 K, from a machine-learned potential, ±2 kJ/mol)**

radical,anion,electron affinity (kJ/mol)
[NH]c1cc([N+](=O)[O-])c(CN)o1,[NH-]c1cc([N+](=O)[O-])c(CN)o1,207.3
[CH2]C(=O)NCNC(=O)OCS,[CH2-]C(=O)NCNC(=O)OCS,196.7
CC(=O)[N]CNC(=O)OCS,CC(=O)[N-]CNC(=O)OCS,318.3
CC(=O)NC[N]C(=O)OCS,CC(=O)NC[N-]C(=O)OCS,333.2
CC(=O)NCNC(=O)OC[S],CC(=O)NCNC(=O)OC[S-],286.2
C=CC[C]1CCC(C(=O)OC)C1=O,C=CC[C-]1CCC(C(=O)OC)C1=O,193.7
C=CCC1CC[C](C(=O)OC)C1=O,C=CCC1CC[C-](C(=O)OC)C1=O,260.2
[NH]c1ccc(C2CCC=C2C(F)F)cc1,[NH-]c1ccc(C2CCC=C2C(F)F)cc1,177.4
CCN1CC[C](S(C)(=O)=O)C1,CCN1CC[C-](S(C)(=O)=O)C1,180.0
[CH2]S(=O)(=O)C1CCN(CC)C1,[CH2-]S(=O)(=O)C1CCN(CC)C1,217.9
[CH2]S(=O)(=O)C1CC(C#N)OC1=O,[CH2-]S(=O)(=O)C1CC(C#N)OC1=O,297.9
CS(=O)(=O)[C]1CC(C#N)OC1=O,CS(=O)(=O)[C-]1CC(C#N)OC1=O,343.7
CS(=O)(=O)C1C[C](C#N)OC1=O,CS(=O)(=O)C1C[C-](C#N)OC1=O,218.3